Bond dissociation enthalpies of CCS(=O)(=O)NCO (computed, gas phase, 298.15 K, from a machine-learned potential, ±0.02 eV)

bond  radicals formed                              bond dissociation enthalpy (eV)
O-H   CCS(=O)(=O)NC[O] + [H] (hydrogen atom)       4.677
N-H   CCS(=O)(=O)[N]CO + [H] (hydrogen atom)       4.546
C-H   [CH2]CS(=O)(=O)NCO + [H] (hydrogen atom)     4.412
C-H   C[CH]S(=O)(=O)NCO + [H] (hydrogen atom)      4.347
C-H   CCS(=O)(=O)N[CH]O + [H] (hydrogen atom)      4.199
C-O   [CH2]NS(=O)(=O)CC + [OH] (hydroxyl radical)  4.159
C-C   [CH3] (methyl radical) + [CH2]S(=O)(=O)NCO   4.052
C-N   CCS([NH])(=O)=O + [CH2]O                     3.973
C-S   [CH2]C (ethyl radical) + O=[S](=O)NCO        3.360
N-S   CC[S](=O)=O + [NH]CO                         3.341